Computed interaction energies of C#CC/C=N/O and methylamine (CN), H···N (isolated molecules, molecules kept rigid in the shapes that they have in contact, zero with the same shapes far apart, machine-learned potential, ±0.1 kcal/mol)

distance (Å),interaction energy (kcal/mol)
1.40,-3.0
1.60,-9.4
1.80,-10.8
2.00,-10.0
2.20,-8.6
2.50,-6.3
2.80,-4.5
3.30,-2.5
3.80,-1.5
4.80,-0.6
5.80,-0.2
7.80,-0.1